Calculated proton affinities (isolated molecules, 298.15 K, from a machine-learned potential, ±0.02 eV):

**Nc1ccc(C(F)CC(=O)O)cc1**

ion formed: atom, proton affinity (eV)
- [NH3+]c1ccc(C(F)CC(=O)O)cc1: N, 9.109
- Nc1ccc(C(F)CC(O)=[OH+])cc1: O, 8.773
- Nc1ccc(C(F)CC(=O)[OH2+])cc1: O, 7.932

**O=C(O)C(F)Cc1ccc(F)cc1**

- OC(=[OH+])C(F)Cc1ccc(F)cc1: O, 8.342
- O=C([OH2+])C(F)Cc1ccc(F)cc1: O, 7.538

**O=C(O)CC(F)Br**

- OC(=[OH+])CC(F)Br: O, 8.190
- O=C([OH2+])CC(F)Br: O, 7.390

**O=C(O)CC(F)COc1ccccc1**

- O=C(O)CC(F)C[OH+]c1ccccc1: O, 9.007
- OC(=[OH+])CC(F)COc1ccccc1: O, 8.977
- O=C([OH2+])CC(F)COc1ccccc1: O, 7.970

**O=C(O)CC(F)Cl**

- OC(=[OH+])CC(F)Cl: O, 8.153
- O=C([OH2+])CC(F)Cl: O, 7.364

**O=C(O)CC(F)S**

- OC(=[OH+])CC(F)S: O, 8.370
- O=C([OH2+])CC(F)S: O, 7.542

**O=C(O)CCC(F)c1ccc(C(F)(F)F)cc1**

- OC(=[OH+])CCC(F)c1ccc(C(F)(F)F)cc1: O, 8.557
- O=C([OH2+])CCC(F)c1ccc(C(F)(F)F)cc1: O, 7.713

**O=CC(F)CC(F)(F)F**

- [OH+]=CC(F)CC(F)(F)F: O, 7.707